Geometry (calculated, isolated molecules, Å, at the energy minimum)

O=C(CCO)COc1ccccc1, C10H12O3

Rotational constants (GHz): 1.602, 0.417, 0.401

25
O=C(CCO)COc1ccccc1
C 3.1111 -0.4151 -1.4897
C -0.9393 0.9729 1.4571
H 4.1821 -0.2722 -1.5081
H 0.3873 -0.2287 -3.4859
C 0.3512 -0.7874 -1.4219
H -1.1518 -2.2470 0.2234
H 2.8375 0.1039 -3.5605
C -0.7868 -1.5768 1.0026
C -1.5977 -0.2893 0.9689
C 0.9850 -0.3909 -2.6003
O 0.6069 -1.3803 0.9311
C 2.4981 -0.8092 -0.3124
H -0.7201 -0.9226 -1.4197
H -2.1919 2.3357 0.3696
C 2.3574 -0.2036 -2.6434
C 1.1166 -0.9980 -0.2791
H -3.5225 1.2957 1.8636
H -0.5947 0.7970 2.4798
H 3.0661 -0.9794 0.5907
O -2.7558 -0.3312 0.6075
H -0.9677 -2.0448 1.9704
H -0.0420 1.1506 0.8590
O -2.9967 2.0017 2.2494
H -1.3553 3.0547 1.7458
C -1.8768 2.1642 1.4022

O=C(CCO)Cc1ccco1, C8H10O3

Rotational constants (GHz): 2.561, 0.571, 0.539

21
O=C(CCO)Cc1ccco1
C 0.0367 -0.4586 1.3789
C -0.4770 2.6128 -1.9214
H 0.5544 -2.8370 2.3471
C 0.8426 -0.9581 2.5634
H -1.0184 -0.3571 1.6492
H 1.8976 -1.0238 2.2849
C -0.6355 -0.9925 -1.0674
O 0.8302 0.8188 -1.6902
O 0.3716 -2.2007 3.0446
H -0.3163 -1.6634 -1.8638
H 0.7560 -0.2534 3.3878
H 0.3721 0.5343 1.0685
C 0.7930 2.1485 -1.9799
H 1.7377 2.6050 -2.2086
H -0.7953 3.6222 -2.1096
C -0.4535 0.4306 -1.4413
O 0.7327 -2.4342 0.2367
H -1.6976 -1.1647 -0.8826
H -2.3587 1.4706 -1.4234
C 0.1204 -1.3880 0.1929
C -1.2926 1.4889 -1.5659

O=C(CCc1ccccc1)CC(F)(F)F, C11H11F3O

Rotational constants (GHz): 0.886, 0.438, 0.352

26
O=C(CCc1ccccc1)CC(F)(F)F
C 0.5824 -2.8435 -0.8579
H -3.2227 1.3511 1.6061
H 0.2391 1.0696 -1.9078
C -0.5197 1.1370 -1.1387
C -2.8295 0.9694 -0.4704
F 1.6939 -3.5445 -1.0819
H -0.8567 1.7677 2.1681
H 1.4227 2.3846 1.2892
C 1.3067 1.6098 0.5313
C 1.9003 0.2974 1.0709
C 1.7981 -0.7813 0.0124
F 0.2207 -2.2647 -2.0030
H 2.9557 0.4371 1.3036
H -2.1254 0.6517 -2.4734
C -1.1338 1.5206 1.1505
C -1.8528 0.8971 -1.4569
H 1.8796 1.9107 -0.3455
F -0.3811 -3.7252 -0.5408
C -0.1450 1.4477 0.1683
O 2.4883 -0.7583 -0.9783
C 0.7486 -1.8479 0.2586
H -3.8653 0.7842 -0.7167
C -2.4674 1.2855 0.8355
H 1.0002 -2.3948 1.1682
H -0.2118 -1.3581 0.4301
H 1.3748 -0.0030 1.9784